Vibrations, computed (gas phase, harmonic)

**O=C[C@@H]1CCC[C@H](C2CC2)C1, C10H16O**

Vibrational wavenumbers, cm⁻¹: 62, 72, 115, 148, 154, 232, 252, 284, 352, 387, 413, 456, 470, 513, 696, 778, 795, 826, 834, 855, 883, 886, 924, 945, 956, 976, 1002, 1046, 1056, 1060, 1074, 1088, 1130, 1138, 1139, 1176, 1191, 1202, 1224, 1244, 1267, 1289, 1300, 1308, 1334, 1340, 1375, 1380, 1386, 1404, 1424, 1438, 1473, 1486, 1489, 1496, 1507, 1519, 1777, 2901, 2984, 2985, 3010, 3015, 3021, 3040, 3064, 3074, 3081, 3096, 3138, 3141, 3145, 3225, 3238
Zero-point energy: 151.8 kcal/mol
Entropy at 298.15 K (vibrations below 60 cm^-1 counted as 60): 427.0 J/(mol K)
Rotational constants (GHz): 2.147, 0.619, 0.507

**C=C(C)[C@@H]1C(=O)NC(=O)[C@@H]1C#N, C8H8N2O2**

Vibrational wavenumbers, cm⁻¹: 39, 74, 121, 132, 146, 168, 197, 261, 337, 383, 425, 439, 475, 507, 551, 622, 648, 672, 696, 740, 791, 796, 889, 927, 934, 974, 1024, 1048, 1076, 1100, 1193, 1208, 1260, 1301, 1309, 1331, 1356, 1378, 1425, 1458, 1497, 1499, 1709, 1815, 1857, 2305, 3030, 3065, 3091, 3113, 3139, 3152, 3243, 3619
Zero-point energy: 95.1 kcal/mol
Entropy at 298.15 K (vibrations below 60 cm^-1 counted as 60): 435.8 J/(mol K)
Rotational constants (GHz): 1.129, 1.075, 0.664

**NC(=O)NC(=S)NC(N)=O, C3H6N4O2S**

Vibrational wavenumbers, cm⁻¹: 51, 65, 92, 153, 160, 269, 301, 313, 322, 348, 420, 471, 556, 595, 615, 622, 650, 704, 755, 774, 818, 853, 976, 1025, 1115, 1130, 1218, 1316, 1363, 1435, 1564, 1570, 1613, 1640, 1781, 1810, 3397, 3494, 3607, 3617, 3716, 3735
Zero-point energy: 72.9 kcal/mol
Entropy at 298.15 K (vibrations below 60 cm^-1 counted as 60): 424.5 J/(mol K)
Rotational constants (GHz): 1.678, 0.797, 0.541